Computed positions (Å), relaxed molecules. Atoms in the order of the SMILES, hydrogens last

## CC[C@@H]1N[C@@H]1c1ccc(Cl)cc1

Bonds of each atom but hydrogen, with their lengths:
C1: C2 1.523, H13 1.091, H14 1.090, H15 1.088
C2: C1 1.523, C3 1.501, H16 1.090, H17 1.092
C3: C2 1.501, N4 1.467, C5 1.492, H18 1.085
N4: C3 1.467, C5 1.468, H19 1.012
C5: C3 1.492, N4 1.468, C6 1.485, H20 1.085
C6: C5 1.485, C7 1.395, C12 1.392
C7: C6 1.395, C8 1.388, H21 1.084
C8: C7 1.388, C9 1.389, H22 1.079
C9: C8 1.389, Cl10 1.733, C11 1.387
Cl10: C9 1.733
C11: C9 1.387, C12 1.391, H23 1.080
C12: C6 1.392, C11 1.391, H24 1.081

atom x y z
C1 2.568 0.388 -0.687
C2 1.521 1.479 -0.505
C3 0.429 1.364 -1.528
N4 -0.870 1.960 -1.197
C5 -0.768 0.500 -1.314
C6 -0.960 -0.304 -0.080
C7 -0.800 -1.689 -0.134
C8 -0.954 -2.474 1.000
C9 -1.274 -1.860 2.204
Cl10 -1.467 -2.829 3.628
C11 -1.448 -0.486 2.283
C12 -1.290 0.286 1.137
H13 3.020 0.439 -1.679
H14 2.117 -0.598 -0.573
H15 3.365 0.483 0.048
H16 1.081 1.419 0.490
H17 1.980 2.466 -0.587
H18 0.756 1.449 -2.559
H19 -1.311 2.343 -2.024
H20 -1.181 0.047 -2.209
H21 -0.552 -2.163 -1.077
H22 -0.829 -3.545 0.958
H23 -1.705 -0.030 3.228
H24 -1.427 1.358 1.176

## CC(=O)[C@@H]1NC(=O)[C@H]1CC(=O)O

Bonds of each atom but hydrogen, with their lengths:
C1: C2 1.501, H13 1.085, H14 1.088, H15 1.092
C2: C1 1.501, O3 1.211, C4 1.517
O3: C2 1.211
C4: C2 1.517, N5 1.458, C8 1.560, H16 1.093
N5: C4 1.458, C6 1.374, H17 1.007
C6: N5 1.374, O7 1.200, C8 1.540
O7: C6 1.200
C8: C4 1.560, C6 1.540, C9 1.511, H18 1.089
C9: C8 1.511, C10 1.502, H19 1.092, H20 1.092
C10: C9 1.502, O11 1.205, O12 1.344
O11: C10 1.205
O12: C10 1.344, H21 0.966

atom x y z
C1 -2.233 0.162 -1.334
C2 -1.049 -0.721 -1.600
O3 -1.116 -1.751 -2.233
C4 0.282 -0.259 -1.037
N5 1.410 -1.108 -1.401
C6 1.581 -1.622 -0.138
O7 2.294 -2.474 0.315
C8 0.530 -0.662 0.449
C9 1.107 0.381 1.377
C10 0.090 1.386 1.837
O11 -1.080 1.380 1.548
O12 0.641 2.322 2.628
H13 -3.144 -0.348 -1.628
H14 -2.264 0.456 -0.287
H15 -2.127 1.077 -1.920
H16 0.436 0.803 -1.245
H17 1.558 -1.581 -2.278
H18 -0.310 -1.185 0.904
H19 1.928 0.920 0.900
H20 1.534 -0.098 2.260
H21 -0.070 2.923 2.884

## C=CCC[C@@H](CC)CN

Bonds of each atom but hydrogen, with their lengths:
C1: C2 1.332, H10 1.083, H11 1.080
C2: C1 1.332, C3 1.496, H12 1.087
C3: C2 1.496, C4 1.532, H13 1.092, H14 1.093
C4: C3 1.532, C5 1.530, H15 1.093, H16 1.094
C5: C4 1.530, C6 1.528, C8 1.527, H17 1.096
C6: C5 1.528, C7 1.522, H18 1.093, H19 1.092
C7: C6 1.522, H20 1.090, H21 1.089, H22 1.091
C8: C5 1.527, N9 1.464, H23 1.089, H24 1.095
N9: C8 1.464, H25 1.010, H26 1.012

C5 [C@@H]: H17, C6, C8 clockwise seen from C4

atom x y z
C1 0.791 -1.478 -2.921
C2 0.139 -1.937 -1.854
C3 0.686 -1.967 -0.462
C4 -0.210 -1.231 0.539
C5 -0.435 0.253 0.242
C6 -1.373 0.847 1.292
C7 -1.749 2.300 1.040
C8 0.880 1.021 0.125
N9 1.631 0.994 1.381
H10 1.796 -1.084 -2.836
H11 0.341 -1.485 -3.903
H12 -0.871 -2.319 -1.978
H13 1.696 -1.551 -0.461
H14 0.778 -3.007 -0.137
H15 -1.184 -1.727 0.564
H16 0.206 -1.340 1.545
H17 -0.924 0.330 -0.736
H18 -2.281 0.239 1.315
H19 -0.905 0.757 2.274
H20 -0.890 2.960 1.158
H21 -2.512 2.633 1.742
H22 -2.143 2.437 0.032
H23 0.662 2.062 -0.107
H24 1.444 0.626 -0.727
H25 2.434 1.604 1.319
H26 1.991 0.065 1.557

## COc1ccc(-c2ccc(N)cc2)s1

Bonds of each atom but hydrogen, with their lengths:
C1: O2 1.418, H15 1.091, H16 1.085, H17 1.091
O2: C1 1.418, C3 1.348
C3: O2 1.348, C4 1.364, S14 1.727
C4: C3 1.364, C5 1.428, H18 1.078
C5: C4 1.428, C6 1.365, H19 1.080
C6: C5 1.365, C7 1.463, S14 1.737
C7: C6 1.463, C8 1.397, C13 1.399
C8: C7 1.397, C9 1.387, H20 1.083
C9: C8 1.387, C10 1.396, H21 1.083
C10: C9 1.396, N11 1.396, C12 1.397
N11: C10 1.396, H22 1.007, H23 1.007
C12: C10 1.397, C13 1.386, H24 1.082
C13: C7 1.399, C12 1.386, H25 1.081
S14: C3 1.727, C6 1.737

atom x y z
C1 0.362 -4.562 -2.668
O2 1.057 -3.796 -1.698
C3 0.464 -2.624 -1.395
C4 -0.677 -2.050 -1.874
C5 -0.928 -0.791 -1.249
C6 0.010 -0.430 -0.325
C7 0.066 0.778 0.498
C8 0.681 0.786 1.752
C9 0.714 1.932 2.532
C10 0.123 3.114 2.083
N11 0.204 4.285 2.839
C12 -0.490 3.117 0.828
C13 -0.510 1.971 0.049
S14 1.244 -1.646 -0.204
H15 -0.640 -4.810 -2.315
H16 0.940 -5.469 -2.808
H17 0.291 -4.017 -3.611
H18 -1.316 -2.495 -2.619
H19 -1.796 -0.186 -1.465
H20 1.125 -0.124 2.135
H21 1.197 1.911 3.501
H22 0.326 4.130 3.826
H23 -0.540 4.941 2.664
H24 -0.936 4.029 0.453
H25 -0.967 2.005 -0.930

## C[Si](C)(C)CC(=O)O/N=C/CC#N

Bonds of each atom but hydrogen, with their lengths:
C1: Si2 1.860, H14 1.091, H15 1.090, H16 1.091
Si2: C1 1.860, C3 1.864, C4 1.864, C5 1.902
C3: Si2 1.864, H17 1.092, H18 1.091, H19 1.091
C4: Si2 1.864, H20 1.091, H21 1.091, H22 1.090
C5: Si2 1.902, C6 1.486, H23 1.090, H24 1.089
C6: C5 1.486, O7 1.195, O8 1.385
O7: C6 1.195
O8: C6 1.385, N9 1.405
N9: O8 1.405, C10 1.271
C10: N9 1.271, C11 1.499, H25 1.086
C11: C10 1.499, C12 1.465, H26 1.092, H27 1.088
C12: C11 1.465, N13 1.155
N13: C12 1.155

N9=C10 E: O8 and C11 on opposite sides

atom x y z
C1 -2.680 -0.247 -1.782
Si2 -1.318 0.953 -1.378
C3 -1.453 2.498 -2.412
C4 -1.319 1.368 0.439
C5 0.345 0.133 -1.801
C6 0.595 -1.020 -0.898
O7 0.145 -2.123 -0.991
O8 1.412 -0.608 0.142
N9 1.533 -1.585 1.144
C10 2.400 -1.208 1.993
C11 2.671 -2.121 3.150
C12 2.526 -1.420 4.428
N13 2.418 -0.847 5.425
H14 -3.652 0.155 -1.492
H15 -2.531 -1.191 -1.258
H16 -2.712 -0.462 -2.851
H17 -0.655 3.205 -2.178
H18 -2.405 2.999 -2.231
H19 -1.397 2.266 -3.477
H20 -2.243 1.878 0.717
H21 -1.242 0.467 1.049
H22 -0.485 2.019 0.700
H23 0.295 -0.236 -2.825
H24 1.141 0.871 -1.715
H25 2.936 -0.268 1.900
H26 3.691 -2.506 3.090
H27 1.985 -2.964 3.112

## CCCC(=S)OC

Bonds of each atom but hydrogen, with their lengths:
C1: C2 1.521, H8 1.090, H9 1.090, H10 1.091
C2: C1 1.521, C3 1.530, H11 1.090, H12 1.091
C3: C2 1.530, C4 1.499, H13 1.087, H14 1.092
C4: C3 1.499, S5 1.631, O6 1.333
S5: C4 1.631
O6: C4 1.333, C7 1.430
C7: O6 1.430, H15 1.084, H16 1.087, H17 1.088

atom x y z
C1 0.021 0.886 -2.603
C2 0.462 0.515 -1.195
C3 -0.713 0.554 -0.216
C4 -0.283 0.166 1.167
S5 0.048 1.220 2.367
O6 -0.169 -1.159 1.255
C7 0.272 -1.709 2.499
H8 -0.400 1.891 -2.627
H9 0.859 0.856 -3.299
H10 -0.741 0.196 -2.967
H11 1.230 1.206 -0.848
H12 0.899 -0.485 -1.189
H13 -1.133 1.556 -0.180
H14 -1.485 -0.143 -0.549
H15 0.286 -2.782 2.346
H16 -0.416 -1.433 3.294
H17 1.264 -1.334 2.744